Conformers, calculated (gas phase, atoms numbered as in the SMILES, hydrogens last, machine-learned potential, ±0.4 kJ/mol)

O=[N+]([O-])c1ccc2cc(CO)oc2c1:

| conformer | shape | energy above the lowest (kJ/mol) |
| --- | --- | --- |
| 1 | O1-N2-C4-C5 0°; C8-C9-C10-O11 112°; C9-C10-O11-H20 62° | 0.0 |
| 2 | O1-N2-C4-C5 -180°; C8-C9-C10-O11 114°; C9-C10-O11-H20 -57° | 2.3 |
| 3 | O1-N2-C4-C5 180°; C8-C9-C10-O11 0°; C9-C10-O11-H20 -179° | 2.6 |

OCc1cc2ccc(Br)cc2o1:

| conformer | shape | energy above the lowest (kJ/mol) |
| --- | --- | --- |
| 1 | H13-O1-C2-C3 59°; O1-C2-C3-C4 113° | 0.0 |
| 2 | H13-O1-C2-C3 -179°; O1-C2-C3-C4 0° | 4.4 |

OCc1cc2ccc(Cc3ccccc3)cc2o1:

| conformer | shape | energy above the lowest (kJ/mol) |
| --- | --- | --- |
| 1 | H19-O1-C2-C3 58°; O1-C2-C3-C4 116°; C7-C8-C9-C10 52°; C8-C9-C10-C11 61° | 0.0 |
| 2 | H19-O1-C2-C3 58°; O1-C2-C3-C4 115°; C7-C8-C9-C10 67°; C8-C9-C10-C11 66° | 0.2 |
| 3 | H19-O1-C2-C3 -58°; O1-C2-C3-C4 -113°; C7-C8-C9-C10 67°; C8-C9-C10-C11 65° | 0.2 |
| 4 | H19-O1-C2-C3 57°; O1-C2-C3-C4 116°; C7-C8-C9-C10 125°; C8-C9-C10-C11 125° | 0.3 |
| 5 | H19-O1-C2-C3 56°; O1-C2-C3-C4 116°; C7-C8-C9-C10 101°; C8-C9-C10-C11 102° | 1.4 |

OCc1cc2ccc(F)cc2o1:

| conformer | shape | energy above the lowest (kJ/mol) |
| --- | --- | --- |
| 1 | H13-O1-C2-C3 59°; O1-C2-C3-C4 112° | 0.0 |
| 2 | H13-O1-C2-C3 179°; O1-C2-C3-C4 0° | 4.9 |

OCc1ccc2cc(Br)oc2c1:

| conformer | shape | energy above the lowest (kJ/mol) |
| --- | --- | --- |
| 1 | H13-O1-C2-C3 55°; O1-C2-C3-C4 52° | 0.0 |
| 2 | H13-O1-C2-C3 179°; O1-C2-C3-C4 179° | 2.9 |
| 3 | H13-O1-C2-C3 -173°; O1-C2-C3-C4 33° | 4.9 |

OCc1ccc2cc(C3CC3)oc2c1:

| conformer | shape | energy above the lowest (kJ/mol) |
| --- | --- | --- |
| 1 | H15-O1-C2-C3 49°; O1-C2-C3-C4 65°; C7-C8-C9-C10 -145° | 0.0 |
| 2 | H15-O1-C2-C3 -54°; O1-C2-C3-C4 -43°; C7-C8-C9-C10 90° | 3.6 |
| 3 | H15-O1-C2-C3 -176°; O1-C2-C3-C4 -169°; C7-C8-C9-C10 17° | 7.5 |
| 4 | H15-O1-C2-C3 -170°; O1-C2-C3-C4 41°; C7-C8-C9-C10 17° | 9.0 |